# Geometry, computed (gas phase, Å, at the energy minimum)

## OCN1CCO[C@H](S)C1, C5H11NO2S

20
OCN1CCO[C@H](S)C1
O -2.33 -0.87 1.27
C -1.23 -0.03 1.61
N -0.20 0.07 0.62
C 0.43 -1.20 0.30
C 1.61 -0.95 -0.61
O 1.22 -0.25 -1.78
C 0.57 0.97 -1.50
S 1.67 2.25 -0.80
C -0.64 0.72 -0.60
H -2.91 -0.39 0.67
H -0.80 -0.48 2.51
H -1.58 0.98 1.84
H -0.28 -1.88 -0.19
H 0.77 -1.67 1.22
H 2.38 -0.37 -0.08
H 2.05 -1.89 -0.96
H 0.25 1.36 -2.46
H 1.48 1.89 0.47
H -1.34 0.09 -1.17
H -1.12 1.67 -0.36

Rotational constants (GHz): 2.370, 0.948, 0.808

## CC(=O)Nc1ccncc1SCc1nnn[nH]1, C9H10N6OS

27
CC(=O)Nc1ccncc1SCc1nnn[nH]1
C 2.94 0.88 -1.35
C 2.03 1.25 -0.22
O 2.40 1.73 0.82
N 0.70 0.95 -0.48
C -0.39 1.09 0.36
C -0.32 1.65 1.64
C -1.48 1.71 2.40
N -2.69 1.29 2.01
C -2.75 0.77 0.79
C -1.65 0.63 -0.07
S -1.89 -0.09 -1.66
C -1.62 -1.85 -1.25
C -0.26 -2.09 -0.70
N 0.84 -2.28 -1.39
N 1.84 -2.35 -0.48
N 1.39 -2.22 0.72
N 0.07 -2.06 0.60
H 2.57 1.26 -2.30
H 3.01 -0.21 -1.42
H 3.93 1.29 -1.15
H 0.49 0.54 -1.38
H 0.61 2.01 2.03
H -1.43 2.14 3.40
H -3.72 0.43 0.45
H -2.39 -2.18 -0.57
H -1.72 -2.39 -2.19
H -0.50 -1.89 1.41

Rotational constants (GHz): 0.548, 0.449, 0.331